**Computed reaction energies (isolated molecules, 298.15 K, from a machine-learned potential, ±3 kJ/mol)**

{"reaction": "CS(=O)CBc1ccc(C#N)cc1 + ClCl = CS(=O)CBc1ccc(C#N)cc1Cl + Cl", "delta_h_kj_per_mol": -113.8}
{"reaction": "CS(=O)CBc1ccc([N+](=O)[O-])cc1 + ClCl = O=[N+]([O-])c1ccc(BCS(=O)CCl)cc1 + Cl", "delta_h_kj_per_mol": -103.7}